**Bonds broken and formed, calculated (gas phase, 298.15 K, bond dissociation enthalpies in kcal/mol, machine-learned potential, ±0.5 kcal/mol)**

O=[N+]([O-])c1cocn1 + Cl → O=[N+]([O-])c1ncoc1Cl + [H][H]: ΔH 21.3 kcal/mol
  broken: C-H in O=[N+]([O-])c1cocn1 124.0, Cl-H in Cl 103.0
  formed: C-Cl in O=[N+]([O-])c1ncoc1Cl 101.6, H-H in [H][H] 104.1